Calculated acidities (isolated molecules, 298.15 K, ±0.02 eV)

NC(S)C(=O)OCCc1ccccc1

ion formed: atom, deprotonation enthalpy (eV)
- NC([S-])C(=O)OCCc1ccccc1: S, 14.637
- N[C-](S)C(=O)OCCc1ccccc1: C, 15.559

C#CCNC(=O)CC(=O)OO

- C#CCNC(=O)[CH-]C(=O)OO: C, 14.391
- C#CC[N-]C(=O)CC(=O)OO: N, 14.462
- C#CCNC(=O)CC(=O)O[O-]: O, 15.074
- [C-]#CCNC(=O)CC(=O)OO: C, 15.727